Bond strengths of CC(=O)NC1CCCC1F (calculated, isolated molecules, 298.15 K, ±2 kJ/mol)

bond,radicals formed,bond dissociation enthalpy (kJ/mol)
C-C,methyl radical ([CH3]) + O=[C]NC1CCCC1F,371.1
C-H,CC(=O)N[C]1CCCC1F + hydrogen atom ([H]),388.1
C-N,CC([NH])=O + FC1[CH]CCC1,396.4
C-H,CC(=O)NC1C[CH]CC1F + hydrogen atom ([H]),406.4
C-H,CC(=O)NC1CC[CH]C1F + hydrogen atom ([H]),407.5
C-N,acetyl radical (C[C]=O) + [NH]C1CCCC1F,407.7
C-H,CC(=O)NC1[CH]CCC1F + hydrogen atom ([H]),409.2
C-H,[CH2]C(=O)NC1CCCC1F + hydrogen atom ([H]),416.0
C-H,CC(=O)NC1CCC[C]1F + hydrogen atom ([H]),421.1
N-H,CC(=O)[N]C1CCCC1F + hydrogen atom ([H]),454.2
C-F,CC(=O)NC1[CH]CCC1 + fluorine atom ([F]),475.5